Computed reaction thermochemistry (isolated molecules, 298.15 K, machine-learned potential, ±3 kJ/mol):

reaction	type	reaction enthalpy (kJ/mol)	Gibbs energy of reaction (kJ/mol)
CC(C)CS(=O)(=O)NCC(F)(F)F + chlorine (ClCl) = CC(C)C(Cl)S(=O)(=O)NCC(F)(F)F + hydrogen chloride (Cl)	chlorination of a saturated carbon	-106	-101
CC(C)CS(=O)(=O)NCC(F)(F)F + methane (C) = isobutane (CC(C)C) + CS(=O)(=O)NCC(F)(F)F	exchange of groups with methane	12	4
CC(C)CS(=O)(=O)NCC(F)(F)F + methane (C) = CCNS(=O)(=O)CC(C)C + fluoroform (FC(F)F)	exchange of groups with methane	29	21
CC(C)CS(=O)(=O)NCC(F)(F)F + chlorine (ClCl) = CC(CCl)CS(=O)(=O)NCC(F)(F)F + hydrogen chloride (Cl)	chlorination of a saturated carbon	-120	-116
COC(=O)c1cc(-c2ccccc2)ccn1 + chlorine (ClCl) = COC(=O)c1cc(-c2ccc(Cl)cc2)ccn1 + hydrogen chloride (Cl)	chlorination of the aromatic ring	-122	-119
COC(=O)c1cc(-c2ccccc2)ccn1 + chlorine (ClCl) = O=C(OCCl)c1cc(-c2ccccc2)ccn1 + hydrogen chloride (Cl)	chlorination of a saturated carbon	-117	-114
COC(=O)c1cc(-c2ccccc2)ccn1 + chlorine (ClCl) = COC(=O)c1cc(-c2cccc(Cl)c2)ccn1 + hydrogen chloride (Cl)	chlorination of the aromatic ring	-122	-119